Bond lengths and angles (computed, isolated molecules, atoms numbered as in the SMILES, hydrogens last):

C=C[C@H](CC)OC/C=C\C(=O)OC

bond	length (Å)
C1=C2	1.331
C2-C3	1.499
C3-C4	1.519
C4-C5	1.521
C3-O6	1.422
O6-C7	1.416
C7-C8	1.493
C8=C9	1.337
C9-C10	1.471
C10=O11	1.209
C10-O12	1.345
O12-C13	1.430

angle	value (degrees)
C1-C2-C3	123.9
C2-C3-C4	111.7
C2-C3-O6	111.0
C4-C3-O6	106.7
C3-C4-C5	112.8
C3-O6-C7	112.9
O6-C7-C8	106.7
C7-C8-C9	126.9
C8-C9-C10	122.4
C9-C10-O11	125.7
C9-C10-O12	111.1
O11-C10-O12	123.3
C10-O12-C13	114.5

C=C[C@H](CC)OC/C=C\C1CC1

bond	length (Å)
C1=C2	1.332
C2-C3	1.501
C3-C4	1.523
C4-C5	1.523
C3-O6	1.425
O6-C7	1.423
C7-C8	1.497
C8=C9	1.337
C9-C10	1.472
C10-C11	1.511
C11-C12	1.497
C12-C10	1.510

angle	value (degrees)
C1-C2-C3	123.4
C2-C3-C4	113.0
C2-C3-O6	110.9
C4-C3-O6	106.5
C3-C4-C5	114.1
C3-O6-C7	113.6
O6-C7-C8	111.9
C7-C8-C9	126.5
C8-C9-C10	127.3
C9-C10-C11	118.1
C9-C10-C12	118.4
C11-C10-C12	59.4
C10-C11-C12	60.3
C11-C12-C10	60.3

C=C[C@H](CC)OC/C=C/CCO

bond	length (Å)
C1=C2	1.332
C2-C3	1.501
C3-C4	1.523
C4-C5	1.523
C3-O6	1.423
O6-C7	1.418
C7-C8	1.490
C8=C9	1.334
C9-C10	1.496
C10-C11	1.526
C11-O12	1.414

angle	value (degrees)
C1-C2-C3	123.5
C2-C3-C4	113.1
C2-C3-O6	111.1
C4-C3-O6	106.8
C3-C4-C5	114.1
C3-O6-C7	113.0
O6-C7-C8	107.8
C7-C8-C9	123.7
C8-C9-C10	124.3
C9-C10-C11	110.4
C10-C11-O12	112.0

C=C[C@H](CC)OC/C=C\S

bond	length (Å)
C1=C2	1.331
C2-C3	1.498
C3-C4	1.519
C4-C5	1.521
C3-O6	1.428
O6-C7	1.425
C7-C8	1.504
C8=C9	1.338
C9-S10	1.750

angle	value (degrees)
C1-C2-C3	124.0
C2-C3-C4	112.3
C2-C3-O6	110.6
C4-C3-O6	106.0
C3-C4-C5	112.6
C3-O6-C7	114.2
O6-C7-C8	114.6
C7-C8-C9	125.1
C8-C9-S10	127.6